Conformers, calculated (gas phase, atoms numbered as in the SMILES, hydrogens last, ±0.1 kcal/mol)

C#Cc1cnc(/C=N\[C@@]2(C=C)CCCN2)cn1

conformer,shape,relative energy (kcal/mol)
1,N5-C6-C7-N8 58°; C7-N8-C9-C10 51°; N8-C9-C10-C11 -139°; hydrogen bond N15-H···N5 2.19 Å,0.00
2,N5-C6-C7-N8 29°; C7-N8-C9-C10 56°; N8-C9-C10-C11 22°; hydrogen bond N15-H···N5 2.16 Å,0.16
3,N5-C6-C7-N8 132°; C7-N8-C9-C10 102°; N8-C9-C10-C11 -3°,0.18
4,N5-C6-C7-N8 -145°; C7-N8-C9-C10 47°; N8-C9-C10-C11 -134°,1.07
5,N5-C6-C7-N8 138°; C7-N8-C9-C10 101°; N8-C9-C10-C11 -128°,1.57

CS(=O)(=O)c1nc(Br)cc([N+](=O)[O-])n1

conformer,shape,relative energy (kcal/mol)
1,C1-S2-C5-N6 -180°; C9-C10-N11-O12 0°,0.00
2,C1-S2-C5-N6 -1°; C9-C10-N11-O12 -1°,0.87

CN(C)/C=C/C=C/Oc1ccccc1

conformer,shape,relative energy (kcal/mol)
1,C1-N2-C4-C5 9°; C4-C5-C6-C7 -179°; C6-C7-O8-C9 145°; C7-O8-C9-C10 161°,0.00
2,C1-N2-C4-C5 -145°; C4-C5-C6-C7 180°; C6-C7-O8-C9 4°; C7-O8-C9-C10 -99°,1.19
3,C1-N2-C4-C5 -146°; C4-C5-C6-C7 35°; C6-C7-O8-C9 -147°; C7-O8-C9-C10 -159°,1.93
4,C1-N2-C4-C5 -145°; C4-C5-C6-C7 38°; C6-C7-O8-C9 7°; C7-O8-C9-C10 73°,3.40

CN(C)/C=C\C=C\Oc1ccccc1

conformer,shape,relative energy (kcal/mol)
1,C1-N2-C4-C5 148°; C4-C5-C6-C7 177°; C6-C7-O8-C9 -148°; C7-O8-C9-C10 27°,0.00
2,C1-N2-C4-C5 147°; C4-C5-C6-C7 179°; C6-C7-O8-C9 -143°; C7-O8-C9-C10 25°,0.01
3,C1-N2-C4-C5 147°; C4-C5-C6-C7 176°; C6-C7-O8-C9 0°; C7-O8-C9-C10 91°,0.76
4,C1-N2-C4-C5 -5°; C4-C5-C6-C7 -177°; C6-C7-O8-C9 3°; C7-O8-C9-C10 -97°,0.77

CN(C)[C@@H]1CCc2c(Cl)cccc2C1

conformer,shape,relative energy (kcal/mol)
1,C1-N2-C4-C5 175°,0.00
2,C1-N2-C4-C5 177°,0.27
3,C1-N2-C4-C5 64°,0.43

CC(C)C[P@@H]Cc1ccccc1

conformer,shape,relative energy (kcal/mol)
1,C1-C2-C4-P5 70°; C2-C4-P5-C6 76°; C4-P5-C6-C7 46°; P5-C6-C7-C8 79°,0.00
2,C1-C2-C4-P5 63°; C2-C4-P5-C6 -179°; C4-P5-C6-C7 50°; P5-C6-C7-C8 -100°,0.38
3,C1-C2-C4-P5 70°; C2-C4-P5-C6 96°; C4-P5-C6-C7 -64°; P5-C6-C7-C8 107°,0.62
4,C1-C2-C4-P5 171°; C2-C4-P5-C6 -170°; C4-P5-C6-C7 49°; P5-C6-C7-C8 78°,0.65
5,C1-C2-C4-P5 62°; C2-C4-P5-C6 180°; C4-P5-C6-C7 -74°; P5-C6-C7-C8 -75°,0.83